**Geometry (computed, gas phase, Å, at the energy minimum)**

O=C(O)/C=C/[C@H]1C[C@H]1[C@H]1CO1, C8H10O3

Rotational constants (GHz): 2.363, 0.526, 0.460

21
O=C(O)/C=C/[C@H]1C[C@H]1[C@H]1CO1 C8H10O3
O 2.016 3.079 -2.567
H -2.766 0.160 1.217
H 0.618 2.861 -0.532
C 0.113 0.800 -0.572
C 0.700 1.908 -1.037
O 1.682 0.900 -2.972
H -0.724 -0.217 2.616
H 0.324 -3.807 1.400
H 2.515 2.961 -3.384
H 1.273 -1.486 1.522
H 0.239 -0.123 -1.128
C -0.657 -0.445 1.560
H -1.376 -3.101 1.326
C -0.698 0.767 0.647
H -0.822 1.718 1.146
C -1.869 -0.192 0.732
C -0.312 -2.960 1.179
C 0.228 -1.603 1.253
H -2.012 -0.839 -0.121
C 1.493 1.865 -2.275
O 0.035 -2.244 -0.009

COc1scc([N+](=O)[O-])c1CO, C6H7NO4S

Rotational constants (GHz): 1.194, 0.719, 0.472

19
COc1scc([N+](=O)[O-])c1CO C6H7NO4S
O -0.299 2.029 -3.179
O 1.491 1.550 -2.054
C 1.511 -0.523 -0.122
H 2.264 1.241 -0.060
O -0.836 -1.683 1.346
C -0.499 0.652 -1.361
N 0.282 1.465 -2.267
C -1.862 0.710 -1.385
S -2.526 -0.297 -0.186
H -0.433 -1.855 3.324
H -2.471 1.297 -2.049
H 0.393 -0.486 2.528
H 2.017 -0.750 -1.061
O 2.171 0.521 0.570
H -1.350 -0.390 2.889
C -0.949 -0.801 0.332
H 1.565 -1.403 0.515
C 0.063 -0.224 -0.382
C -0.534 -1.053 2.601

NC(=O)c1ccc2cccc(C(N)=O)c2c1, C12H10N2O2

Rotational constants (GHz): 0.831, 0.410, 0.281

26
NC(=O)c1ccc2cccc(C(N)=O)c2c1 C12H10N2O2
H 2.373 -3.457 2.496
H 0.144 -3.428 -1.487
C -1.161 0.891 -2.408
C 0.531 -2.041 0.107
N -0.539 3.000 2.110
H -1.489 3.143 1.828
O 1.265 1.649 1.988
N 1.897 -2.732 1.992
C -0.595 -0.096 -1.565
C -1.272 2.189 -1.987
H -1.499 0.601 -3.394
C 0.231 2.061 1.491
H -0.894 3.585 -0.387
C -0.486 -1.444 -1.993
H -0.846 -1.705 -2.979
H 2.271 -1.802 2.031
C 1.120 -3.131 0.947
H 0.759 -0.469 1.539
O 0.898 -4.305 0.713
H -1.694 2.942 -2.637
C 0.426 -0.746 0.552
C -0.827 2.551 -0.700
C -0.133 0.264 -0.272
C 0.061 -2.397 -1.179
C -0.269 1.622 0.149
H -0.272 3.255 3.044

CN(C(N)=O)c1ncnc(C(F)F)c1Cl, C7H7ClF2N4O

Rotational constants (GHz): 1.032, 0.362, 0.296

22
CN(C(N)=O)c1ncnc(C(F)F)c1Cl C7H7ClF2N4O
N -1.922 0.953 1.552
H -4.014 -0.273 1.439
H 0.070 -0.206 -2.468
H 3.928 0.761 0.937
N 0.313 1.288 0.832
H 1.763 0.183 -2.829
C -3.315 -0.848 0.836
C -0.753 1.580 1.567
C 2.682 0.132 -0.465
C -1.984 -0.136 0.782
F -3.179 -2.081 1.376
N 2.953 0.569 0.797
C 1.103 -0.416 -2.209
F -3.827 -0.999 -0.408
H -0.662 2.430 2.229
C 0.250 0.231 0.015
H 2.284 1.183 1.230
Cl -0.967 -2.092 -0.778
N 1.327 -0.033 -0.812
H 1.319 -1.466 -2.381
O 3.538 -0.182 -1.265
C -0.908 -0.575 0.022

N#Cc1ccc([C@H]2COC(=O)[C@@H]2Br)cc1, C11H8BrNO2

Rotational constants (GHz): 1.125, 0.214, 0.197

23
N#Cc1ccc([C@H]2COC(=O)[C@@H]2Br)cc1 C11H8BrNO2
Br 2.024 2.373 -2.713
C -0.687 -2.473 1.239
N -1.086 -4.603 2.663
C -0.634 2.316 -0.657
H -0.302 -1.520 -1.984
C -0.363 -0.092 1.086
H -0.277 0.867 1.578
H 2.176 0.576 -1.002
C -0.375 -1.438 -0.908
H -0.312 0.810 -2.191
H -0.795 3.029 -1.464
C -0.573 -1.228 1.856
H -1.561 2.150 -0.117
C 1.482 1.399 -1.117
O 0.314 2.878 0.267
C 0.004 1.023 -1.172
H -0.683 -3.545 -0.622
C -0.908 -3.650 2.030
C 1.553 2.375 0.048
H -0.651 -1.153 2.930
O 2.505 2.668 0.702
C -0.589 -2.578 -0.149
C -0.262 -0.185 -0.304

O=C[C@H](/C=C\OC(F)(F)F)OC(F)(F)F, C6H4F6O3

Rotational constants (GHz): 0.798, 0.356, 0.281

19
O=C[C@H](/C=C\OC(F)(F)F)OC(F)(F)F C6H4F6O3
C 0.757 0.899 0.391
H 1.613 1.394 0.825
H 0.034 -0.365 -1.174
O 1.792 -1.150 -0.388
C 0.982 -0.015 -0.762
C 1.750 0.649 -1.897
F 0.409 -2.728 -1.125
F -3.014 2.123 1.004
O -1.564 0.562 0.364
H -0.606 1.823 1.733
F -2.696 0.426 2.274
C -0.439 1.154 0.903
O 1.783 1.839 -2.057
F 0.247 -2.090 0.914
H 2.265 -0.056 -2.569
C 1.113 -2.269 -0.084
F -3.684 0.174 0.375
F 1.984 -3.192 0.271
C -2.727 0.822 1.003